## Bond lengths and angles (calculated, gas phase, atoms numbered as in the SMILES, hydrogens last)

### CC(=O)[C@@H]1C[C@@H]2[C@H](CN1)NCN2Cc1cccc(F)c1

bond	length (Å)
C1-C2	1.504
C2=O3	1.213
C2-C4	1.523
C4-C5	1.527
C5-C6	1.527
C6-C7	1.559
C7-C8	1.520
C8-N9	1.460
C7-N10	1.468
N10-C11	1.444
C11-N12	1.465
N12-C13	1.454
C13-C14	1.506
C14:C15	1.396
C15:C16	1.387
C16:C17	1.394
C17:C18	1.380
C18-F19	1.345
C18:C20	1.385
N9-C4	1.466
C20:C14	1.391
N12-C6	1.470

angle	value (degrees)
C1-C2-O3	122.2
C1-C2-C4	118.0
O3-C2-C4	119.7
C2-C4-C5	108.4
C2-C4-N9	112.1
C5-C4-N9	110.7
C4-C5-C6	110.4
C5-C6-C7	111.3
C5-C6-N12	112.5
C7-C6-N12	103.6
C6-C7-C8	111.7
C6-C7-N10	106.1
C8-C7-N10	112.1
C7-C8-N9	114.3

### CC(=O)[C@@H]1C[C@H]2[C@@H](CN1)NCN2Cc1cccc(F)c1

bond	length (Å)
C1-C2	1.507
C2=O3	1.212
C2-C4	1.523
C4-C5	1.532
C5-C6	1.521
C6-C7	1.556
C7-C8	1.515
C8-N9	1.458
C7-N10	1.466
N10-C11	1.444
C11-N12	1.468
N12-C13	1.454
C13-C14	1.505
C14:C15	1.396
C15:C16	1.388
C16:C17	1.394
C17:C18	1.381
C18-F19	1.344
C18:C20	1.386
N9-C4	1.458
C20:C14	1.391
N12-C6	1.469

angle	value (degrees)
C1-C2-O3	121.9
C1-C2-C4	116.9
O3-C2-C4	121.2
C2-C4-C5	110.1
C2-C4-N9	112.2
C5-C4-N9	112.2
C4-C5-C6	109.8
C5-C6-C7	111.1
C5-C6-N12	112.5
C7-C6-N12	103.8
C6-C7-C8	111.5
C6-C7-N10	106.0
C8-C7-N10	113.1
C7-C8-N9	108.3

### CC(=O)[C@@H]1C[C@H]2[C@H](CN1)NCN2Cc1cccc(F)c1

bond	length (Å)
C1-C2	1.504
C2=O3	1.211
C2-C4	1.519
C4-C5	1.554
C5-C6	1.510
C6-C7	1.512
C7-C8	1.517
C8-N9	1.461
C7-N10	1.465
N10-C11	1.470
C11-N12	1.471
N12-C13	1.451
C13-C14	1.507
C14:C15	1.392
C15:C16	1.392
C16:C17	1.389
C17:C18	1.385
C18-F19	1.344
C18:C20	1.380
N9-C4	1.450
C20:C14	1.395
N12-C6	1.455

angle	value (degrees)
C1-C2-O3	122.4
C1-C2-C4	116.9
O3-C2-C4	120.7
C2-C4-C5	107.7
C2-C4-N9	108.8
C5-C4-N9	115.5
C4-C5-C6	106.7
C5-C6-C7	110.1
C5-C6-N12	118.9
C7-C6-N12	101.0
C6-C7-C8	109.3
C6-C7-N10	102.1
C8-C7-N10	117.8
C7-C8-N9	110.5

### CC(=O)[C@@H]1C[C@@H]2[C@@H](CNC[C@]2(S)CCO)[C@H]1S

bond	length (Å)
C1-C2	1.504
C2=O3	1.212
C2-C4	1.523
C4-C5	1.539
C5-C6	1.538
C6-C7	1.537
C7-C8	1.530
C8-N9	1.457
N9-C10	1.451
C10-C11	1.538
C11-S12	1.840
C11-C13	1.533
C13-C14	1.523
C14-O15	1.421
C7-C16	1.531
C16-S17	1.818
C16-C4	1.558
C11-C6	1.540

angle	value (degrees)
C1-C2-O3	122.0
C1-C2-C4	116.9
O3-C2-C4	121.1
C2-C4-C5	112.7
C2-C4-C16	109.2
C5-C4-C16	105.3
C4-C5-C6	105.4
C5-C6-C7	103.0
C5-C6-C11	115.8
C7-C6-C11	113.6
C6-C7-C8	110.4
C6-C7-C16	101.3
C8-C7-C16	114.2
C7-C8-N9	113.4

### CC(=O)[C@@H]1C[C@@H]2[C@H](CNC[C@]2(S)CCO)[C@H]1S

bond	length (Å)
C1-C2	1.504
C2=O3	1.212
C2-C4	1.519
C4-C5	1.543
C5-C6	1.525
C6-C7	1.528
C7-C8	1.512
C8-N9	1.465
N9-C10	1.465
C10-C11	1.536
C11-S12	1.829
C11-C13	1.544
C13-C14	1.522
C14-O15	1.416
C7-C16	1.523
C16-S17	1.809
C16-C4	1.568
C11-C6	1.529

angle	value (degrees)
C1-C2-O3	122.3
C1-C2-C4	116.5
O3-C2-C4	121.1
C2-C4-C5	113.0
C2-C4-C16	108.2
C5-C4-C16	105.7
C4-C5-C6	104.0
C5-C6-C7	102.7
C5-C6-C11	120.4
C7-C6-C11	111.6
C6-C7-C8	111.7
C6-C7-C16	101.7
C8-C7-C16	117.5
C7-C8-N9	107.5

### CC(=O)[C@@H]1C[C@H]2[C@@H](CNC[C@@]2(S)CCO)[C@H]1S

bond	length (Å)
C1-C2	1.506
C2=O3	1.211
C2-C4	1.518
C4-C5	1.560
C5-C6	1.526
C6-C7	1.528
C7-C8	1.513
C8-N9	1.469
N9-C10	1.466
C10-C11	1.536
C11-S12	1.831
C11-C13	1.541
C13-C14	1.522
C14-O15	1.415
C7-C16	1.530
C16-S17	1.823
C16-C4	1.546
C11-C6	1.533

angle	value (degrees)
C1-C2-O3	122.1
C1-C2-C4	115.7
O3-C2-C4	122.2
C2-C4-C5	109.1
C2-C4-C16	112.6
C5-C4-C16	106.7
C4-C5-C6	103.7
C5-C6-C7	102.5
C5-C6-C11	119.4
C7-C6-C11	111.7
C6-C7-C8	112.0
C6-C7-C16	102.9
C8-C7-C16	119.6
C7-C8-N9	107.8